Geometry (computed, gas phase, Å, at the energy minimum):

34
C14H16O3S
C -1.0559 -4.0770 3.9596
H -1.7675 1.5811 -0.7566
H 2.0919 2.1243 2.4044
H -0.9496 -3.0979 2.0809
C 1.1478 2.6185 2.2140
O -0.2478 1.4849 -4.9533
H -2.0147 1.8681 -3.2012
C 1.3519 0.7257 -1.7272
S -0.7242 -0.4577 1.1751
H 1.4738 0.4426 0.8299
H -0.6834 2.6072 1.1859
H -2.3667 -2.7344 3.0203
H 0.4408 1.4599 -6.8363
C -0.3158 -0.5767 2.8719
H 1.6626 1.9249 -5.6319
O -1.5944 -5.1814 3.4014
C 0.4727 0.8221 0.6246
H -1.4198 -5.9043 4.0172
C -0.0011 1.2993 -3.6305
H 1.1696 0.2212 -5.7916
C 0.8268 1.2559 -5.8436
C -0.9248 1.3915 -1.4085
C 1.2183 0.8844 -3.1068
H 2.0618 0.6793 -3.7473
H 2.3031 0.3999 -1.3266
C 0.2961 0.9775 -0.8637
H 0.1539 0.2968 3.3058
O -0.4882 -4.1004 5.0191
C -1.2831 -2.8674 3.0958
H -0.3661 -1.6277 4.6756
C -1.0751 1.5501 -2.7730
C -0.6107 -1.6425 3.6226
C 0.2586 2.1026 1.3662
H 0.9589 3.5496 2.7279

Structure: C=C[C@@H](S/C=C\CC(=O)O)c1ccc(OC)cc1